# Reaction energies (calculated, gas phase, 298.15 K, machine-learned potential, ±2 kJ/mol)

{"reaction": "CCc1ncc(N)cn1 + chlorine, ClCl -> CCc1ncc(N)c(Cl)n1 + hydrogen chloride, Cl", "type": "chlorination of the aromatic ring", "reaction_enthalpy_kj_per_mol": -136.8}
{"reaction": "CCc1ncc(N)cn1 + methane, C -> ethane, CC + Cc1ncc(N)cn1", "type": "exchange of groups with methane", "reaction_enthalpy_kj_per_mol": 10.8}
{"reaction": "CCc1ncc(N)cn1 + chlorine, ClCl -> Nc1cnc(CCCl)nc1 + hydrogen chloride, Cl", "type": "chlorination of a saturated carbon", "reaction_enthalpy_kj_per_mol": -121.1}
{"reaction": "CCc1ncc(N)cn1 + chlorine, ClCl -> CC(Cl)c1ncc(N)cn1 + hydrogen chloride, Cl", "type": "chlorination of a saturated carbon", "reaction_enthalpy_kj_per_mol": -123.4}
{"reaction": "CCc1ncc(N)cn1 + nitric acid, O[N+](=O)[O-] -> CCc1ncc(N)c([N+](=O)[O-])n1 + water, O", "type": "nitration of the aromatic ring with nitric acid", "reaction_enthalpy_kj_per_mol": -125.0}
{"reaction": "O=C=CC=CCCO + methane, C -> CC=CC=C=O + ethanol, CCO", "type": "exchange of groups with methane", "reaction_enthalpy_kj_per_mol": 15.1}
{"reaction": "O=C=CC=CCCO + water, O -> O=C=CCC(O)CCO", "type": "addition of water to the C=C bond", "reaction_enthalpy_kj_per_mol": -33.7}
{"reaction": "O=C=CC=CCCO + hydrogen chloride, Cl -> O=C=CCC(Cl)CCO", "type": "addition of hydrogen chloride to the C=C bond", "reaction_enthalpy_kj_per_mol": -50.4}
{"reaction": "O=C=CC=CCCO + water, O -> O=C=CC(O)CCCO", "type": "addition of water to the C=C bond", "reaction_enthalpy_kj_per_mol": -32.4}
{"reaction": "O=C=CC=CCCO -> O=C=CC=CCC=O + hydrogen, [H][H]", "type": "loss of hydrogen from the alcohol", "reaction_enthalpy_kj_per_mol": 76.1}
{"reaction": "O=C=CC=CCCO -> C=CC=CC=C=O + water, O", "type": "loss of water", "reaction_enthalpy_kj_per_mol": 20.3}
{"reaction": "O=C=CC=CCCO + chlorine, ClCl -> O=C=CC=CCC(O)Cl + hydrogen chloride, Cl", "type": "chlorination of a saturated carbon", "reaction_enthalpy_kj_per_mol": -145.0}
{"reaction": "O=C=CC=CCCO + hydrogen bromide, Br -> O=C=CCC(Br)CCO", "type": "addition of hydrogen bromide to the C=C bond", "reaction_enthalpy_kj_per_mol": -58.5}
{"reaction": "OC(Cl)CCCl -> O=C(Cl)CCCl + hydrogen, [H][H]", "type": "loss of hydrogen from the alcohol", "reaction_enthalpy_kj_per_mol": 52.4}
{"reaction": "OC(Cl)CCCl + water, O -> OC(O)CCCl + hydrogen chloride, Cl", "type": "exchange of chlorine for hydroxyl", "reaction_enthalpy_kj_per_mol": 0.1}
{"reaction": "OC(Cl)CCCl + methane, C -> CC(O)Cl + chloroethane, CCCl", "type": "exchange of groups with methane", "reaction_enthalpy_kj_per_mol": 9.9}
{"reaction": "OC(Cl)CCCl + chlorine, ClCl -> OC(Cl)(Cl)CCCl + hydrogen chloride, Cl", "type": "chlorination of a saturated carbon", "reaction_enthalpy_kj_per_mol": -117.9}
{"reaction": "OC(Cl)CCCl + water, O -> OCCC(O)Cl + hydrogen chloride, Cl", "type": "exchange of chlorine for hydroxyl", "reaction_enthalpy_kj_per_mol": 16.9}
{"reaction": "OC(Cl)CCCl + chlorine, ClCl -> OC(Cl)CC(Cl)Cl + hydrogen chloride, Cl", "type": "chlorination of a saturated carbon", "reaction_enthalpy_kj_per_mol": -111.2}
{"reaction": "OC(Cl)CCCl -> C=CC(O)Cl + hydrogen chloride, Cl", "type": "loss of hydrogen chloride", "reaction_enthalpy_kj_per_mol": 70.7}
{"reaction": "OC(Cl)CCCl + methane, C -> CCC(O)Cl + chloromethane, CCl", "type": "exchange of groups with methane", "reaction_enthalpy_kj_per_mol": 18.0}
{"reaction": "O=Cc1ccnc(F)c1 + methanol, CO -> COC(O)c1ccnc(F)c1", "type": "addition of methanol to the carbonyl group", "reaction_enthalpy_kj_per_mol": -45.3}
{"reaction": "O=Cc1ccnc(F)c1 + chlorine, ClCl -> O=Cc1ccnc(F)c1Cl + hydrogen chloride, Cl", "type": "chlorination of the aromatic ring", "reaction_enthalpy_kj_per_mol": -102.2}
{"reaction": "O=Cc1ccnc(F)c1 + hydrogen peroxide, OO -> O=C(O)c1ccnc(F)c1 + water, O", "type": "oxidation of the C(=O)-H group with hydrogen peroxide", "reaction_enthalpy_kj_per_mol": -365.9}
{"reaction": "O=Cc1ccnc(F)c1 + hydroxylamine, NO -> ON=Cc1ccnc(F)c1 + water, O", "type": "oxime formation", "reaction_enthalpy_kj_per_mol": -60.3}
{"reaction": "O=Cc1ccnc(F)c1 + methane, C -> formaldehyde, C=O + Cc1ccnc(F)c1", "type": "exchange of groups with methane", "reaction_enthalpy_kj_per_mol": 36.9}
{"reaction": "O=Cc1ccnc(F)c1 + water, O -> OC(O)c1ccnc(F)c1", "type": "hydration of the carbonyl group", "reaction_enthalpy_kj_per_mol": -24.0}
{"reaction": "O=Cc1ccnc(F)c1 + nitric acid, O[N+](=O)[O-] -> O=Cc1cc(F)ncc1[N+](=O)[O-] + water, O", "type": "nitration of the aromatic ring with nitric acid", "reaction_enthalpy_kj_per_mol": -93.2}
{"reaction": "O=Cc1ccnc(F)c1 + hydrogen, [H][H] -> OCc1ccnc(F)c1", "type": "hydrogenation of the C=O bond", "reaction_enthalpy_kj_per_mol": -69.4}